**Bonds broken and formed (calculated, isolated molecules, 298.15 K, bond dissociation enthalpies in kcal/mol, machine-learned potential, ±0.4 kcal/mol)**

C=C(C)COC + chlorine, ClCl → C=C(C)COCCl + hydrogen chloride, Cl; broken C-H in C=C(C)COC 96.1, Cl-Cl in chlorine, ClCl 57.8; formed C-Cl in C=C(C)COCCl 83.7, H-Cl in hydrogen chloride, Cl 103.0; ΔH 153.9 - 186.7 = -32.8 kcal/mol

C=C(C)F + methane, C → fluoromethane, CF + propene, C=CC; broken F-C in C=C(C)F 124.8, C-H in methane, C 104.7; formed F-C in fluoromethane, CF 110.3, C-H in propene, C=CC 107.6; ΔH 229.5 - 217.9 = 11.6 kcal/mol